Conformers, calculated (isolated molecules, atoms numbered as in the SMILES, hydrogens last, from a machine-learned potential, ±0.4 kJ/mol)

NS(=O)(=O)[C@H]1c2nonc2[C@H]1S(=O)(=O)[C@H]1CCC[C@H](O)N1

| conformer | shape | energy above the lowest (kJ/mol) |
| --- | --- | --- |
| 1 | H22-N1-S2-O3 51°; N1-S2-C5-C6 -35°; C10-C11-S12-O13 63°; C11-S12-C15-C16 99°; C18-C19-O20-H34 -63°; S12 on C15 axial; O20 on C19 equatorial; hydrogen bond N1-H···O13 1.94 Å | 0.0 |
| 2 | H22-N1-S2-O3 14°; N1-S2-C5-C6 -44°; C10-C11-S12-O13 -48°; C11-S12-C15-C16 -170°; C18-C19-O20-H34 48°; S12 on C15 equatorial; O20 on C19 axial; hydrogen bond N1-H···O14 2.05 Å; hydrogen bond N21-H···O4 2.04 Å | 13.0 |
| 3 | H22-N1-S2-O3 -38°; N1-S2-C5-C6 -37°; C10-C11-S12-O13 54°; C11-S12-C15-C16 178°; C18-C19-O20-H34 54°; S12 on C15 axial; O20 on C19 equatorial; hydrogen bond N1-H···O13 1.96 Å | 19.3 |
| 4 | H22-N1-S2-O3 -176°; N1-S2-C5-C6 -37°; C10-C11-S12-O13 55°; C11-S12-C15-C16 180°; C18-C19-O20-H34 173°; hydrogen bond N1-H···O13 1.96 Å | 21.6 |
| 5 | H22-N1-S2-O3 -176°; N1-S2-C5-C6 -37°; C10-C11-S12-O13 53°; C11-S12-C15-C16 172°; C18-C19-O20-H34 -79°; hydrogen bond N1-H···O13 1.98 Å | 32.8 |

NS(=O)(=O)[C@H]1c2nonc2[C@H]1S(=O)(=O)[C@@H]1CCC[C@H](O)N1

| conformer | shape | energy above the lowest (kJ/mol) |
| --- | --- | --- |
| 1 | H22-N1-S2-O3 -25°; N1-S2-C5-C6 -175°; C10-C11-S12-O13 147°; C11-S12-C15-C16 -99°; C18-C19-O20-H34 -163°; S12 on C15 axial; O20 on C19 axial; hydrogen bond N1-H···O13 2.04 Å; hydrogen bond O20-H···O13 2.21 Å | 0.0 |
| 2 | H22-N1-S2-O3 5°; N1-S2-C5-C6 60°; C10-C11-S12-O13 146°; C11-S12-C15-C16 -100°; C18-C19-O20-H34 -163°; S12 on C15 axial; O20 on C19 axial; hydrogen bond O20-H···O13 2.19 Å | 14.5 |
| 3 | H22-N1-S2-O3 51°; N1-S2-C5-C6 -39°; C10-C11-S12-O13 -65°; C11-S12-C15-C16 -176°; C18-C19-O20-H34 180°; hydrogen bond N1-H···O14 1.94 Å | 22.3 |
| 4 | H22-N1-S2-O3 134°; N1-S2-C5-C6 82°; C10-C11-S12-O13 65°; C11-S12-C15-C16 -176°; C18-C19-O20-H34 -176°; S12 on C15 equatorial; O20 on C19 equatorial | 25.2 |
| 5 | H22-N1-S2-O3 -27°; N1-S2-C5-C6 -174°; C10-C11-S12-O13 25°; C11-S12-C15-C16 -83°; C18-C19-O20-H34 53°; S12 on C15 axial; O20 on C19 axial; hydrogen bond N1-H···O14 2.09 Å | 35.3 |

NS(=O)(=O)/C=C\C(=N/O)c1nsc(C#Cc2nnsn2)n1

| conformer | shape | energy above the lowest (kJ/mol) |
| --- | --- | --- |
| 1 | H22-N1-S2-O3 173°; N1-S2-C5-C6 -94°; C5-C6-C7-N8 75°; C7-N8-O9-H26 176°; C6-C7-C10-N11 -2°; hydrogen bond N1-H···O9 2.21 Å | 0.0 |
| 2 | H22-N1-S2-O3 -11°; N1-S2-C5-C6 -43°; C5-C6-C7-N8 131°; C7-N8-O9-H26 178°; C6-C7-C10-N11 -53°; hydrogen bond N1-H···N21 2.20 Å | 0.4 |
| 3 | H22-N1-S2-O3 -10°; N1-S2-C5-C6 -43°; C5-C6-C7-N8 132°; C7-N8-O9-H26 178°; C6-C7-C10-N11 -54°; hydrogen bond N1-H···N21 2.20 Å | 0.5 |
| 4 | H22-N1-S2-O3 10°; N1-S2-C5-C6 127°; C5-C6-C7-N8 -137°; C7-N8-O9-H26 -177°; C6-C7-C10-N11 -159° | 1.6 |
| 5 | H22-N1-S2-O3 1°; N1-S2-C5-C6 -29°; C5-C6-C7-N8 -86°; C7-N8-O9-H26 178°; C6-C7-C10-N11 12° | 10.4 |

NS(=O)(=O)/C=C/[C@@H]1CC[C@@H](Oc2ccnnc2)CC1

| conformer | shape | energy above the lowest (kJ/mol) |
| --- | --- | --- |
| 1 | H20-N1-S2-O3 119°; N1-S2-C5-C6 -122°; C5-C6-C7-C8 -124°; C9-C10-O11-C12 -162°; C10-O11-C12-C13 4°; C6 on C7 equatorial; O11 on C10 equatorial | 0.0 |
| 2 | H20-N1-S2-O3 -13°; N1-S2-C5-C6 -120°; C5-C6-C7-C8 -121°; C9-C10-O11-C12 -162°; C10-O11-C12-C13 -176°; C6 on C7 equatorial; O11 on C10 equatorial | 1.7 |
| 3 | H20-N1-S2-O3 -50°; N1-S2-C5-C6 -115°; C5-C6-C7-C8 -122°; C9-C10-O11-C12 -78°; C10-O11-C12-C13 178°; C6 on C7 equatorial; O11 on C10 equatorial | 5.0 |
| 4 | H20-N1-S2-O3 -50°; N1-S2-C5-C6 -115°; C5-C6-C7-C8 1°; C9-C10-O11-C12 -161°; C10-O11-C12-C13 4°; C6 on C7 equatorial; O11 on C10 equatorial | 5.1 |
| 5 | H20-N1-S2-O3 4°; N1-S2-C5-C6 -1°; C5-C6-C7-C8 -118°; C9-C10-O11-C12 -77°; C10-O11-C12-C13 -5°; C6 on C7 equatorial; O11 on C10 equatorial | 6.1 |

NS(=O)(=O)/C=C/c1ccc2ncc(Cl)nc2c1

| conformer | shape | energy above the lowest (kJ/mol) |
| --- | --- | --- |
| 1 | H18-N1-S2-O3 -142°; N1-S2-C5-C6 -120°; C5-C6-C7-C8 2° | 0.0 |
| 2 | H18-N1-S2-O3 44°; N1-S2-C5-C6 -114°; C5-C6-C7-C8 6° | 3.3 |
| 3 | H18-N1-S2-O3 -49°; N1-S2-C5-C6 -115°; C5-C6-C7-C8 172° | 5.2 |
| 4 | H18-N1-S2-O3 179°; N1-S2-C5-C6 -116°; C5-C6-C7-C8 -169° | 5.3 |

NS(=O)(=O)/C=C\c1ccc2ncc(Cl)nc2c1

| conformer | shape | energy above the lowest (kJ/mol) |
| --- | --- | --- |
| 1 | H18-N1-S2-O3 46°; N1-S2-C5-C6 -42°; C5-C6-C7-C8 -41° | 0.0 |
| 2 | H18-N1-S2-O3 7°; N1-S2-C5-C6 155°; C5-C6-C7-C8 36° | 1.2 |
| 3 | H18-N1-S2-O3 -7°; N1-S2-C5-C6 -150°; C5-C6-C7-C8 -40° | 1.4 |
| 4 | H18-N1-S2-O3 178°; N1-S2-C5-C6 -43°; C5-C6-C7-C8 141° | 2.2 |